Conformers of Nc1ccc(O[C@@H]2CCC[C@H]3CCO[C@H]32)cc1[N+](=O)[O-] (computed, isolated molecules, atoms numbered as in the SMILES, hydrogens last, machine-learned potential, ±0.004 eV)

conformer,shape,ΔE (eV)
1,H21-N1-C2-C3 20°; C4-C5-O6-C7 180°; C5-O6-C7-C8 -79°; C16-C17-N18-O19 3°; O6 on C7 axial; C12 on C11 equatorial; O14 on C15 axial; hydrogen bond N1-H···O20 1.94 Å,0.000
2,H21-N1-C2-C3 165°; C4-C5-O6-C7 162°; C5-O6-C7-C8 -139°; C16-C17-N18-O19 5°; O6 on C7 equatorial; C12 on C11 axial; O14 on C15 equatorial; hydrogen bond N1-H···O20 1.94 Å,0.053
3,H21-N1-C2-C3 -166°; C4-C5-O6-C7 -178°; C5-O6-C7-C8 -81°; C16-C17-N18-O19 177°; O6 on C7 equatorial; C12 on C11 axial; O14 on C15 equatorial; hydrogen bond N1-H···O19 1.94 Å,0.059
4,H21-N1-C2-C3 -167°; C4-C5-O6-C7 46°; C5-O6-C7-C8 -171°; C16-C17-N18-O19 176°; O6 on C7 axial; C12 on C11 equatorial; O14 on C15 axial; hydrogen bond N1-H···O19 1.94 Å,0.067
5,H21-N1-C2-C3 -22°; C4-C5-O6-C7 -12°; C5-O6-C7-C8 -74°; C16-C17-N18-O19 175°; O6 on C7 equatorial; C12 on C11 axial; O14 on C15 equatorial; hydrogen bond N1-H···O19 1.94 Å,0.145